Reaction enthalpies from bond strengths (computed, isolated molecules, 298.15 K, bond dissociation enthalpies in kJ/mol, machine-learned potential, ±3 kJ/mol):

C#Cc1cccc(C(=O)CN)c1 + S → NCC(=O)S + C#Cc1ccccc1: ΔH 6.5 kJ/mol
  broken: C-C in C#Cc1cccc(C(=O)CN)c1 407.6, S-H in S 380.5
  formed: C-S in NCC(=O)S 309.4, C-H in C#Cc1ccccc1 472.2

C#Cc1cccc(C(=O)CNC(C)=O)c1 + Br → C#Cc1cccc(Br)c1 + CC(=O)NCC=O: ΔH 61.3 kJ/mol
  broken: C-C in C#Cc1cccc(C(=O)CNC(C)=O)c1 421.4, Br-H in Br 364.7
  formed: C-Br in C#Cc1cccc(Br)c1 342.3, C-H in CC(=O)NCC=O 382.5

C#Cc1cccc(C(=O)COC(C)=O)c1 + O → CC(=O)O + C#Cc1cccc(C(=O)CO)c1: ΔH 1.6 kJ/mol
  broken: C-O in C#Cc1cccc(C(=O)COC(C)=O)c1 420.8, O-H in O 496.4
  formed: C-O in CC(=O)O 457.5, O-H in C#Cc1cccc(C(=O)CO)c1 458.1

C#Cc1cccc(C(=O)CSC)c1 + S → C#CS + CSCC(=O)c1ccccc1: ΔH 42.7 kJ/mol
  broken: C-C in C#Cc1cccc(C(=O)CSC)c1 583.6, S-H in S 380.5
  formed: C-S in C#CS 449.8, C-H in CSCC(=O)c1ccccc1 471.6

C=CCC(=O)c1cccc(C2CC2)c1 + O → C=CO + CC(=O)c1cccc(C2CC2)c1: ΔH 28.3 kJ/mol
  broken: C-C in C=CCC(=O)c1cccc(C2CC2)c1 395.1, O-H in O 496.4
  formed: C-O in C=CO 458.8, C-H in CC(=O)c1cccc(C2CC2)c1 404.4